Calculated conformers (isolated molecules, atoms numbered as in the SMILES, hydrogens last, ±0.004 eV)

C1CC[C@@H]2N[C@@]23NCCC[C@@H]3C1:

conformer: shape | energy above the lowest (eV)
1: N5 on C6 axial; C4 on C6 equatorial; C12 on C11 equatorial | 0.000
2: differs in other angles | 0.141
3: differs in other angles | 0.148
4: differs in other angles | 0.168
5: differs in other angles | 0.309

C1CC[C@@H]2N[C@@]23NCCC[C@H]3C1:

1: N5 on C6 equatorial; C4 on C6 axial; C12 on C11 equatorial | 0.000
2: N5 on C6 equatorial; C4 on C6 axial; C12 on C11 equatorial | 0.100
3: differs in other angles | 0.146
4: differs in other angles | 0.244

OCCC#Cc1ccco1:

1: H11-O1-C2-C3 59°; O1-C2-C3-C4 -61° | 0.000
2: H11-O1-C2-C3 -179°; O1-C2-C3-C4 -179° | 0.053
3: H11-O1-C2-C3 -70°; O1-C2-C3-C4 -178° | 0.062
4: H11-O1-C2-C3 -169°; O1-C2-C3-C4 68° | 0.088

N#CCOCBr:

1: C2-C3-O4-C5 -62°; C3-O4-C5-Br6 -69° | 0.000
2: C2-C3-O4-C5 -172°; C3-O4-C5-Br6 -69° | 0.070
3: C2-C3-O4-C5 99°; C3-O4-C5-Br6 -69° | 0.125
4: C2-C3-O4-C5 -65°; C3-O4-C5-Br6 -173° | 0.213

N#CCSCc1ccc(C#N)cc1:

1: C2-C3-S4-C5 56°; C3-S4-C5-C6 57°; S4-C5-C6-C7 -112° | 0.000
2: C2-C3-S4-C5 -60°; C3-S4-C5-C6 177°; S4-C5-C6-C7 90° | 0.093
3: C2-C3-S4-C5 79°; C3-S4-C5-C6 -59°; S4-C5-C6-C7 114° | 0.102
4: C2-C3-S4-C5 -180°; C3-S4-C5-C6 60°; S4-C5-C6-C7 64° | 0.137
5: C2-C3-S4-C5 180°; C3-S4-C5-C6 -180°; S4-C5-C6-C7 89° | 0.191

O=C(COC(F)(F)F)[C@@H]1CCCS1:

1: O1-C2-C3-O4 -171°; C2-C3-O4-C5 -171°; C3-O4-C5-F6 -179°; O1-C2-C9-C10 9° | 0.000
2: O1-C2-C3-O4 2°; C2-C3-O4-C5 -97°; C3-O4-C5-F6 -68°; O1-C2-C9-C10 6° | 0.032
3: O1-C2-C3-O4 7°; C2-C3-O4-C5 -173°; C3-O4-C5-F6 63°; O1-C2-C9-C10 8° | 0.035
4: O1-C2-C3-O4 17°; C2-C3-O4-C5 91°; C3-O4-C5-F6 -53°; O1-C2-C9-C10 -97° | 0.069